Enthalpies of homolysis (computed, isolated molecules, 298.15 K, from a machine-learned potential, ±0.5 kcal/mol)

NC(=O)c1cc(=O)cco1:

| bond | radicals formed | enthalpy of homolysis (kcal/mol) |
| --- | --- | --- |
| C-N | [NH2] + O=[C]c1cc(=O)cco1 | 102.6 |
| C-C | N[C]=O + O=c1c[c]occ1 | 100.6 |
| N-H | [NH]C(=O)c1cc(=O)cco1 + [H] | 114.5 |
| C-H | NC(=O)c1[c]c(=O)cco1 + [H] | 117.5 |
| C-H | NC(=O)c1cc(=O)[c]co1 + [H] | 116.7 |
| C-H | NC(=O)c1cc(=O)c[c]o1 + [H] | 112.9 |

CSc1cccnc1OC(C)=O:

| bond | radicals formed | enthalpy of homolysis (kcal/mol) |
| --- | --- | --- |
| C-S | [CH3] + CC(=O)Oc1ncccc1[S] | 68.3 |
| C-S | C[S] + CC(=O)Oc1[c]cccn1 | 87.7 |
| C-O | CSc1[c]nccc1 + CC([O])=O | 97.7 |
| C-O | CSc1cccnc1[O] + C[C]=O | 75.6 |
| C-C | CSc1cccnc1O[C]=O + [CH3] | 93.9 |
| C-H | [CH2]Sc1cccnc1OC(C)=O + [H] | 94.5 |
| C-H | CSc1[c]ccnc1OC(C)=O + [H] | 113.0 |
| C-H | CSc1c[c]cnc1OC(C)=O + [H] | 113.9 |
| C-H | CSc1cc[c]nc1OC(C)=O + [H] | 108.5 |
| C-H | [CH2]C(=O)Oc1ncccc1SC + [H] | 99.5 |

CCc1ccc2ccc(C#N)nc2c1:

| bond | radicals formed | enthalpy of homolysis (kcal/mol) |
| --- | --- | --- |
| C-C | [CH3] + [CH2]c1ccc2ccc(C#N)nc2c1 | 77.2 |
| C-C | [CH2]C + N#Cc1ccc2cc[c]cc2n1 | 103.3 |
| C-C | CCc1ccc2cc[c]nc2c1 + [C]#N | 125.2 |
| C-H | [CH2]Cc1ccc2ccc(C#N)nc2c1 + [H] | 101.7 |
| C-H | C[CH]c1ccc2ccc(C#N)nc2c1 + [H] | 87.0 |
| C-H | CCc1[c]cc2ccc(C#N)nc2c1 + [H] | 112.9 |
| C-H | CCc1c[c]c2ccc(C#N)nc2c1 + [H] | 113.1 |
| C-H | CCc1ccc2[c]cc(C#N)nc2c1 + [H] | 113.1 |
| C-H | CCc1ccc2c[c]c(C#N)nc2c1 + [H] | 114.8 |
| C-H | CCc1[c]c2nc(C#N)ccc2cc1 + [H] | 115.3 |

N=COc1ccccc1:

| bond | radicals formed | enthalpy of homolysis (kcal/mol) |
| --- | --- | --- |
| C-O | [CH]=N + [O]c1ccccc1 | 74.2 |
| C-O | N=C[O] + [c]1ccccc1 | 92.2 |
| N-H | [N]=COc1ccccc1 + [H] | 98.0 |
| C-H | N=[C]Oc1ccccc1 + [H] | 99.9 |
| C-H | N=COc1[c]cccc1 + [H] | 113.1 |
| C-H | N=COc1c[c]ccc1 + [H] | 112.7 |
| C-H | N=COc1cc[c]cc1 + [H] | 113.3 |

CC(=O)Nc1ncccc1C=O:

| bond | radicals formed | enthalpy of homolysis (kcal/mol) |
| --- | --- | --- |
| C-C | [CH3] + O=[C]Nc1ncccc1C=O | 87.9 |
| C-N | C[C]=O + [NH]c1ncccc1C=O | 86.4 |
| C-N | CC([NH])=O + O=Cc1[c]nccc1 | 109.7 |
| C-C | CC(=O)Nc1[c]cccn1 + [CH]=O | 98.4 |
| C-H | [CH2]C(=O)Nc1ncccc1C=O + [H] | 97.8 |
| N-H | CC(=O)[N]c1ncccc1C=O + [H] | 101.8 |
| C-H | CC(=O)Nc1n[c]ccc1C=O + [H] | 107.1 |
| C-H | CC(=O)Nc1nc[c]cc1C=O + [H] | 115.1 |
| C-H | CC(=O)Nc1ncc[c]c1C=O + [H] | 112.9 |
| C-H | CC(=O)Nc1ncccc1[C]=O + [H] | 91.8 |